Bonds broken and formed, computed (isolated molecules, 298.15 K, bond dissociation enthalpies in kcal/mol, ±0.5 kcal/mol)

COC(=O)C(C)(C)CCO + O -> OO + CCC(C)(C)C(=O)OC; broken O-C in COC(=O)C(C)(C)CCO 95.2, O-H in O 118.6; formed O-O in OO 50.1, C-H in CCC(C)(C)C(=O)OC 101.4; ΔH 213.8 - 151.5 = 62.3 kcal/mol